Computed acidities (gas phase, 298.15 K, from a machine-learned potential, ±0.6 kcal/mol)

CN(C)CCc1cccc(C(=O)O)c1:

{"ion_formed": "CN(C)CCc1cccc(C(=O)[O-])c1", "atom": "O", "deprotonation_enthalpy_kcal_per_mol": 339.8}

CN(C)CCc1cccc(C(N)=O)c1:

{"ion_formed": "CN(C)CCc1cccc(C([NH-])=O)c1", "atom": "N", "deprotonation_enthalpy_kcal_per_mol": 353.9}

CN(C)CCc1cccc(N)c1:

{"ion_formed": "CN(C)CCc1cccc([NH-])c1", "atom": "N", "deprotonation_enthalpy_kcal_per_mol": 366.0}

CN(C)CCc1cccc(S(C)(=O)=O)c1:

{"ion_formed": "[CH2-]S(=O)(=O)c1cccc(CCN(C)C)c1", "atom": "C", "deprotonation_enthalpy_kcal_per_mol": 363.8}

CN(C)CCc1cccc(S)c1:

{"ion_formed": "CN(C)CCc1cccc([S-])c1", "atom": "S", "deprotonation_enthalpy_kcal_per_mol": 339.2}

CN(C)c1cccc(CCC(=O)O)c1:

{"ion_formed": "CN(C)c1cccc(CCC(=O)[O-])c1", "atom": "O", "deprotonation_enthalpy_kcal_per_mol": 341.8}
{"ion_formed": "CN(C)c1cccc(C[CH-]C(=O)O)c1", "atom": "C", "deprotonation_enthalpy_kcal_per_mol": 363.8}